Calculated enthalpies of homolysis of C#CN(C)c1nnc(S)s1 (gas phase, 298.15 K, some bonds left out, ±2 kJ/mol)

bond,radicals formed,enthalpy of homolysis (kJ/mol)
C-N,C#C[N]c1nnc(S)s1 + methyl radical ([CH3]),274.2
S-H,C#CN(C)c1nnc([S])s1 + hydrogen atom ([H]),326.4
C-N,C#C[N]C + Sc1nn[c]s1,368.1
C-S,C#CN(C)c1nn[c]s1 + sulfanyl radical ([SH]),368.4
C-H,C#CN([CH2])c1nnc(S)s1 + hydrogen atom ([H]),405.1
C-H,[C]#CN(C)c1nnc(S)s1 + hydrogen atom ([H]),489.9